Bond dissociation enthalpy by substituent, computed (gas phase, 298.15 K, ±0.02 eV)

substituent      molecule                product                          bond dissociation enthalpy (eV)
isopropyl        CC(C)CNC(=O)NCF         CC(C)CNC(=O)N[CH]F + [H]         4.268
amino            NCNC(=O)NCF             NCNC(=O)N[CH]F + [H]             4.269
ethyl            CCCNC(=O)NCF            CCCNC(=O)N[CH]F + [H]            4.279
methyl           CCNC(=O)NCF             CCNC(=O)N[CH]F + [H]             4.279
H                CNC(=O)NCF              CNC(=O)N[CH]F + [H]              4.281
phenyl           O=C(NCF)NCc1ccccc1      O=C(N[CH]F)NCc1ccccc1 + [H]      4.282
bromo            O=C(NCF)NCBr            O=C(N[CH]F)NCBr + [H]            4.284
cyclopropyl      O=C(NCF)NCC1CC1         O=C(N[CH]F)NCC1CC1 + [H]         4.285
benzyl           O=C(NCF)NCCc1ccccc1     O=C(N[CH]F)NCCc1ccccc1 + [H]     4.289
trifluoromethyl  O=C(NCF)NCC(F)(F)F      O=C(N[CH]F)NCC(F)(F)F + [H]      4.292
carbamoyl        NC(=O)CNC(=O)NCF        NC(=O)CNC(=O)N[CH]F + [H]        4.293
ethynyl          C#CCNC(=O)NCF           C#CCNC(=O)N[CH]F + [H]           4.293
nitro            O=C(NCF)NC[N+](=O)[O-]  O=C(N[CH]F)NC[N+](=O)[O-] + [H]  4.294
vinyl            C=CCNC(=O)NCF           C=CCNC(=O)N[CH]F + [H]           4.295
mercapto         O=C(NCF)NCS             O=C(N[CH]F)NCS + [H]             4.297
fluoro           O=C(NCF)NCF             O=C(N[CH]F)NCF + [H]             4.305
cyano            N#CCNC(=O)NCF           N#CCNC(=O)N[CH]F + [H]           4.306
methylthio       CSCNC(=O)NCF            CSCNC(=O)N[CH]F + [H]            4.307
dimethylamino    CN(C)CNC(=O)NCF         CN(C)CNC(=O)N[CH]F + [H]         4.312
aminomethyl      NCCNC(=O)NCF            NCCNC(=O)N[CH]F + [H]            4.313
acetyl           CC(=O)CNC(=O)NCF        CC(=O)CNC(=O)N[CH]F + [H]        4.314
methoxy          COCNC(=O)NCF            COCNC(=O)N[CH]F + [H]            4.315
methoxycarbonyl  COC(=O)CNC(=O)NCF       COC(=O)CNC(=O)N[CH]F + [H]       4.319
tert-butyl       CC(C)(C)CNC(=O)NCF      CC(C)(C)CNC(=O)N[CH]F + [H]      4.320
carboxy          O=C(O)CNC(=O)NCF        O=C(O)CNC(=O)N[CH]F + [H]        4.322
acetamido        CC(=O)NCNC(=O)NCF       CC(=O)NCNC(=O)N[CH]F + [H]       4.323
methylsulfonyl   CS(=O)(=O)CNC(=O)NCF    CS(=O)(=O)CNC(=O)N[CH]F + [H]    4.324
acetoxy          CC(=O)OCNC(=O)NCF       CC(=O)OCNC(=O)N[CH]F + [H]       4.327
hydroxy          O=C(NCO)NCF             O=C(N[CH]F)NCO + [H]             4.334
chloro           O=C(NCF)NCCl            O=C(N[CH]F)NCCl + [H]            4.340
hydroxymethyl    O=C(NCF)NCCO            O=C(N[CH]F)NCCO + [H]            4.349
formyl           O=CCNC(=O)NCF           O=CCNC(=O)N[CH]F + [H]           4.358

substituent      molecule                          product                                    bond dissociation enthalpy (eV)
isopropyl        CC(C)N1CCC(S(C)(=O)=O)CC1         CC(C)N1[CH]CC(S(C)(=O)=O)CC1 + [H]         3.947
tert-butyl       CC(C)(C)N1CCC(S(C)(=O)=O)CC1      CC(C)(C)N1[CH]CC(S(C)(=O)=O)CC1 + [H]      3.955
aminomethyl      CS(=O)(=O)C1CCN(CN)CC1            CS(=O)(=O)C1C[CH]N(CN)CC1 + [H]            3.965
vinyl            C=CN1CCC(S(C)(=O)=O)CC1           C=CN1[CH]CC(S(C)(=O)=O)CC1 + [H]           3.968
ethyl            CCN1CCC(S(C)(=O)=O)CC1            CCN1[CH]CC(S(C)(=O)=O)CC1 + [H]            3.985
H                CS(=O)(=O)C1CCNCC1                CS(=O)(=O)C1C[CH]NCC1 + [H]                3.991
benzyl           CS(=O)(=O)C1CCN(Cc2ccccc2)CC1     CS(=O)(=O)C1C[CH]N(Cc2ccccc2)CC1 + [H]     3.992
phenyl           CS(=O)(=O)C1CCN(c2ccccc2)CC1      CS(=O)(=O)C1C[CH]N(c2ccccc2)CC1 + [H]      3.996
cyclopropyl      CS(=O)(=O)C1CCN(C2CC2)CC1         CS(=O)(=O)C1C[CH]N(C2CC2)CC1 + [H]         4.004
methyl           CN1CCC(S(C)(=O)=O)CC1             CN1[CH]CC(S(C)(=O)=O)CC1 + [H]             4.006
carbamoyl        CS(=O)(=O)C1CCN(C(N)=O)CC1        CS(=O)(=O)C1C[CH]N(C(N)=O)CC1 + [H]        4.009
acetyl           CC(=O)N1CCC(S(C)(=O)=O)CC1        CC(=O)N1[CH]CC(S(C)(=O)=O)CC1 + [H]        4.015
dimethylamino    CN(C)N1CCC(S(C)(=O)=O)CC1         CN(C)N1[CH]CC(S(C)(=O)=O)CC1 + [H]         4.016
amino            CS(=O)(=O)C1CCN(N)CC1             CS(=O)(=O)C1C[CH]N(N)CC1 + [H]             4.029
hydroxymethyl    CS(=O)(=O)C1CCN(CO)CC1            CS(=O)(=O)C1C[CH]N(CO)CC1 + [H]            4.040
methylthio       CSN1CCC(S(C)(=O)=O)CC1            CSN1[CH]CC(S(C)(=O)=O)CC1 + [H]            4.043
ethynyl          C#CN1CCC(S(C)(=O)=O)CC1           C#CN1[CH]CC(S(C)(=O)=O)CC1 + [H]           4.048
nitro            CS(=O)(=O)C1CCN([N+](=O)[O-])CC1  CS(=O)(=O)C1C[CH]N([N+](=O)[O-])CC1 + [H]  4.053
formyl           CS(=O)(=O)C1CCN(C=O)CC1           CS(=O)(=O)C1C[CH]N(C=O)CC1 + [H]           4.056
methoxycarbonyl  COC(=O)N1CCC(S(C)(=O)=O)CC1       COC(=O)N1[CH]CC(S(C)(=O)=O)CC1 + [H]       4.057
carboxy          CS(=O)(=O)C1CCN(C(=O)O)CC1        CS(=O)(=O)C1C[CH]N(C(=O)O)CC1 + [H]        4.079
mercapto         CS(=O)(=O)C1CCN(S)CC1             CS(=O)(=O)C1C[CH]N(S)CC1 + [H]             4.079
acetamido        CC(=O)NN1CCC(S(C)(=O)=O)CC1       CC(=O)NN1[CH]CC(S(C)(=O)=O)CC1 + [H]       4.104
methoxy          CON1CCC(S(C)(=O)=O)CC1            CON1[CH]CC(S(C)(=O)=O)CC1 + [H]            4.116
methylsulfonyl   CS(=O)(=O)C1CCN(S(C)(=O)=O)CC1    CS(=O)(=O)C1C[CH]N(S(C)(=O)=O)CC1 + [H]    4.117
hydroxy          CS(=O)(=O)C1CCN(O)CC1             CS(=O)(=O)C1C[CH]N(O)CC1 + [H]             4.124
cyano            CS(=O)(=O)C1CCN(C#N)CC1           CS(=O)(=O)C1C[CH]N(C#N)CC1 + [H]           4.124
acetoxy          CC(=O)ON1CCC(S(C)(=O)=O)CC1       CC(=O)ON1[CH]CC(S(C)(=O)=O)CC1 + [H]       4.130
trifluoromethyl  CS(=O)(=O)C1CCN(C(F)(F)F)CC1      CS(=O)(=O)C1C[CH]N(C(F)(F)F)CC1 + [H]      4.146

substituent                molecule                          product                                    bond dissociation enthalpy (eV)
diazomethyl                CC(=O)COC(=O)CC=[N+]=[N-]         CC(=O)COC(=O)[CH]C=[N+]=[N-] + [H]         3.254
amino                      CC(=O)COC(=O)CN                   CC(=O)COC(=O)[CH]N + [H]                   3.465
dimethylamino              CC(=O)COC(=O)CN(C)C               CC(=O)COC(=O)[CH]N(C)C + [H]               3.500
vinyl                      C=CCC(=O)OCC(C)=O                 C=C[CH]C(=O)OCC(C)=O + [H]                 3.550
acetamido                  CC(=O)COC(=O)CNC(C)=O             CC(=O)COC(=O)[CH]NC(C)=O + [H]             3.652
mercapto                   CC(=O)COC(=O)CS                   CC(=O)COC(=O)[CH]S + [H]                   3.661
hydroxy                    CC(=O)COC(=O)CO                   CC(=O)COC(=O)[CH]O + [H]                   3.678
4-(trifluoromethyl)phenyl  CC(=O)COC(=O)Cc1ccc(C(F)(F)F)cc1  CC(=O)COC(=O)[CH]c1ccc(C(F)(F)F)cc1 + [H]  3.686
phenyl                     CC(=O)COC(=O)Cc1ccccc1            CC(=O)COC(=O)[CH]c1ccccc1 + [H]            3.696
ethynyl                    C#CCC(=O)OCC(C)=O                 C#C[CH]C(=O)OCC(C)=O + [H]                 3.730
methylthio                 CSCC(=O)OCC(C)=O                  CS[CH]C(=O)OCC(C)=O + [H]                  3.778
methoxy                    COCC(=O)OCC(C)=O                  CO[CH]C(=O)OCC(C)=O + [H]                  3.832
cyclopropyl                CC(=O)COC(=O)CC1CC1               CC(=O)COC(=O)[CH]C1CC1 + [H]               3.921
hydroperoxy                CC(=O)COC(=O)COO                  CC(=O)COC(=O)[CH]OO + [H]                  3.937
formyl                     CC(=O)COC(=O)CC=O                 CC(=O)COC(=O)[CH]C=O + [H]                 3.956
cyano                      CC(=O)COC(=O)CC#N                 CC(=O)COC(=O)[CH]C#N + [H]                 3.960
chloro                     CC(=O)COC(=O)CCl                  CC(=O)COC(=O)[CH]Cl + [H]                  3.986
acetyl                     CC(=O)COC(=O)CC(C)=O              CC(=O)[CH]C(=O)OCC(C)=O + [H]              4.046
bromo                      CC(=O)COC(=O)CBr                  CC(=O)COC(=O)[CH]Br + [H]                  4.048
dimethoxyphosphoryloxy     COP(=O)(OC)OCC(=O)OCC(C)=O        COP(=O)(OC)O[CH]C(=O)OCC(C)=O + [H]        4.058
carboxy                    CC(=O)COC(=O)CC(=O)O              CC(=O)COC(=O)[CH]C(=O)O + [H]              4.060
acetoxy                    CC(=O)COC(=O)COC(C)=O             CC(=O)COC(=O)[CH]OC(C)=O + [H]             4.065
methyl                     CCC(=O)OCC(C)=O                   C[CH]C(=O)OCC(C)=O + [H]                   4.067
fluoro                     CC(=O)COC(=O)CF                   CC(=O)COC(=O)[CH]F + [H]                   4.068
carbamoyl                  CC(=O)COC(=O)CC(N)=O              CC(=O)COC(=O)[CH]C(N)=O + [H]              4.095
ethyl                      CCCC(=O)OCC(C)=O                  CC[CH]C(=O)OCC(C)=O + [H]                  4.097
isopropyl                  CC(=O)COC(=O)CC(C)C               CC(=O)COC(=O)[CH]C(C)C + [H]               4.103
methylsulfonyloxy          CC(=O)COC(=O)COS(C)(=O)=O         CC(=O)COC(=O)[CH]OS(C)(=O)=O + [H]         4.112
benzyl                     CC(=O)COC(=O)CCc1ccccc1           CC(=O)COC(=O)[CH]Cc1ccccc1 + [H]           4.125
tert-butyl                 CC(=O)COC(=O)CC(C)(C)C            CC(=O)COC(=O)[CH]C(C)(C)C + [H]            4.142
azidocarbonyl              CC(=O)COC(=O)CC(=O)N=[N+]=[N-]    CC(=O)COC(=O)[CH]C(=O)N=[N+]=[N-] + [H]    4.167
methoxycarbonyl            COC(=O)CC(=O)OCC(C)=O             COC(=O)[CH]C(=O)OCC(C)=O + [H]             4.192
dihydroxyboryl             CC(=O)COC(=O)CB(O)O               CC(=O)COC(=O)[CH]B(O)O + [H]               4.197
hydroxymethyl              CC(=O)COC(=O)CCO                  CC(=O)COC(=O)[CH]CO + [H]                  4.238
trimethylsilyl             CC(=O)COC(=O)C[Si](C)(C)C         CC(=O)COC(=O)[CH][Si](C)(C)C + [H]         4.267
H                          CC(=O)COC(C)=O                    [CH2]C(=O)OCC(C)=O + [H]                   4.283
dimethylphosphoryl         CC(=O)COC(=O)CP(C)(C)=O           CC(=O)COC(=O)[CH]P(C)(C)=O + [H]           4.315
nitro                      CC(=O)COC(=O)C[N+](=O)[O-]        CC(=O)COC(=O)[CH][N+](=O)[O-] + [H]        4.329
methylsulfonyl             CC(=O)COC(=O)CS(C)(=O)=O          CC(=O)COC(=O)[CH]S(C)(=O)=O + [H]          4.334
trifluoromethyl            CC(=O)COC(=O)CC(F)(F)F            CC(=O)COC(=O)[CH]C(F)(F)F + [H]            4.359